# Conformers, computed (gas phase, atoms numbered as in the SMILES, hydrogens last, ±0.1 kcal/mol)

## OB(O)[C@H]1O[C@H]1[C@H]1CO1

conformer: shape, relative energy (kcal/mol)
1: H10-O1-B2-O3 1°; O1-B2-O3-H11 -177°; O1-B2-C4-O5 179°; O5-C6-C7-C8 -166°; hydrogen bond O3-H···O5 2.27 Å, 0.00
2: H10-O1-B2-O3 -179°; O1-B2-O3-H11 -177°; O1-B2-C4-O5 179°; O5-C6-C7-C8 -166°; hydrogen bond O3-H···O5 2.27 Å, 2.44
3: H10-O1-B2-O3 179°; O1-B2-O3-H11 -1°; O1-B2-C4-O5 160°; O5-C6-C7-C8 -173°, 3.95

16
OB(O)[C@H]1O[C@H]1[C@H]1CO1 conformer 1, 0.00 kcal/mol
O -2.204 1.738 -0.383
B -0.853 1.626 -0.396
O -0.078 2.425 0.382
C -0.175 0.554 -1.323
O 1.279 0.563 -1.253
C 0.588 -0.581 -0.770
C 0.660 -0.849 0.686
C 0.253 -2.153 1.204
O 1.635 -1.817 1.079
H -2.503 2.430 0.211
H 0.852 2.245 0.210
H -0.554 0.406 -2.328
H 0.710 -1.464 -1.389
H 0.598 0.015 1.339
H -0.113 -2.228 2.219
H -0.096 -2.910 0.512

16
OB(O)[C@H]1O[C@H]1[C@H]1CO1 conformer 2, 2.44 kcal/mol
O -0.815 -2.434 1.329
B -0.930 -1.081 1.298
O -0.625 -0.399 2.425
C -1.388 -0.283 0.017
O -1.454 1.155 0.208
C -0.480 0.643 -0.690
C 0.943 0.799 -0.304
C 1.991 0.586 -1.302
O 1.616 1.905 -0.907
H -1.037 -2.857 0.501
H -0.793 0.539 2.293
H -2.207 -0.663 -0.588
H -0.684 0.861 -1.733
H 1.179 0.645 0.742
H 2.973 0.269 -0.976
H 1.712 0.317 -2.313

16
OB(O)[C@H]1O[C@H]1[C@H]1CO1 conformer 3, 3.95 kcal/mol
O 1.508 -1.984 1.527
B 0.574 -0.994 1.421
O 0.742 0.138 2.147
C -0.662 -1.142 0.465
O -1.819 -0.306 0.692
C -1.078 -0.090 -0.491
C -0.360 1.203 -0.608
C 0.302 1.550 -1.864
O -0.950 2.140 -1.516
H 1.316 -2.760 1.001
H 1.533 0.098 2.690
H -0.938 -2.150 0.161
H -1.576 -0.406 -1.403
H -0.005 1.628 0.321
H 1.150 2.222 -1.849
H 0.261 0.854 -2.694

## OB(O)[C@H]1O[C@@H]1[C@H]1CO1

1: H10-O1-B2-O3 0°; O1-B2-O3-H11 -175°; O1-B2-C4-O5 173°; O5-C6-C7-C8 110°; hydrogen bond O3-H···O5 2.25 Å, 0.00
2: H10-O1-B2-O3 -1°; O1-B2-O3-H11 179°; O1-B2-C4-O5 -33°; O5-C6-C7-C8 117°, 3.61
3: H10-O1-B2-O3 -1°; O1-B2-O3-H11 -1°; O1-B2-C4-O5 -33°; O5-C6-C7-C8 114°, 5.62

16
OB(O)[C@H]1O[C@@H]1[C@H]1CO1 conformer 1, 0.00 kcal/mol
O -0.903 0.775 3.051
B -0.221 -0.090 2.262
O -0.125 -1.406 2.583
C 0.455 0.426 0.944
O 1.274 -0.587 0.286
C 0.071 -0.175 -0.346
C 0.255 0.574 -1.614
C -0.103 -0.037 -2.892
O -0.952 0.938 -2.280
H -1.279 0.343 3.821
H 0.451 -1.853 1.953
H 0.884 1.421 0.889
H -0.722 -0.916 -0.365
H 1.022 1.340 -1.594
H 0.393 0.292 -3.795
H -0.500 -1.045 -2.901

16
OB(O)[C@H]1O[C@@H]1[C@H]1CO1 conformer 2, 3.61 kcal/mol
O -0.157 -2.519 -1.220
B 0.851 -2.008 -0.473
O 1.732 -2.862 0.124
C 0.935 -0.451 -0.304
O 0.490 0.349 -1.429
C -0.303 0.351 -0.261
C -0.332 1.633 0.486
C -1.578 2.380 0.638
O -1.053 1.599 1.717
H -0.129 -3.477 -1.260
H 2.420 -2.425 0.624
H 1.790 -0.009 0.203
H -1.252 -0.169 -0.345
H 0.610 2.170 0.516
H -2.483 1.987 0.192
H -1.542 3.450 0.791

16
OB(O)[C@H]1O[C@@H]1[C@H]1CO1 conformer 3, 5.62 kcal/mol
O 2.563 -0.749 0.504
B 1.785 -1.125 -0.547
O 2.245 -1.594 -1.741
C 0.234 -0.982 -0.393
O -0.309 -1.183 0.940
C -0.328 0.124 0.405
C -1.675 0.661 0.088
C -2.215 1.799 0.827
O -1.683 1.966 -0.491
H 3.506 -0.847 0.378
H 3.198 -1.638 -1.829
H -0.408 -1.376 -1.174
H 0.357 0.824 0.872
H -2.362 -0.047 -0.362
H -1.621 2.242 1.616
H -3.286 1.924 0.905

## OB(O)[C@H]1O[C@@H]1[C@@H]1CO1

1: H10-O1-B2-O3 -176°; O1-B2-O3-H11 1°; O1-B2-C4-O5 -7°; O5-C6-C7-C8 170°; hydrogen bond O1-H···O5 2.27 Å, 0.00
2: H10-O1-B2-O3 -176°; O1-B2-O3-H11 -180°; O1-B2-C4-O5 -7°; O5-C6-C7-C8 167°; hydrogen bond O1-H···O5 2.25 Å, 2.61
3: H10-O1-B2-O3 -2°; O1-B2-O3-H11 -1°; O1-B2-C4-O5 -32°; O5-C6-C7-C8 169°, 6.10

16
OB(O)[C@H]1O[C@@H]1[C@@H]1CO1 conformer 1, 0.00 kcal/mol
O -0.466 -2.727 -1.053
B 0.027 -1.558 -1.534
O 0.984 -1.543 -2.496
C -0.498 -0.202 -0.948
O -1.606 -0.359 -0.017
C -0.349 0.058 0.496
C -0.278 1.451 0.994
C 0.896 1.908 1.734
O -0.326 1.609 2.412
H -1.179 -2.550 -0.430
H 1.235 -2.427 -2.771
H -0.590 0.678 -1.576
H 0.153 -0.676 1.120
H -0.869 2.169 0.436
H 1.704 1.213 1.925
H 1.164 2.956 1.708

16
OB(O)[C@H]1O[C@@H]1[C@@H]1CO1 conformer 2, 2.61 kcal/mol
O 2.775 -1.226 -0.192
B 1.599 -1.375 -0.841
O 1.640 -1.735 -2.151
C 0.262 -1.091 -0.058
O 0.458 -0.835 1.360
C 0.053 0.246 0.533
C -1.317 0.758 0.764
C -1.737 2.030 0.178
O -1.407 1.936 1.564
H 2.612 -1.034 0.737
H 0.777 -1.821 -2.554
H -0.643 -1.658 -0.258
H 0.808 1.012 0.387
H -2.062 0.002 0.986
H -2.785 2.195 -0.035
H -1.033 2.595 -0.420

16
OB(O)[C@H]1O[C@@H]1[C@@H]1CO1 conformer 3, 6.10 kcal/mol
O 2.692 0.306 0.286
B 1.765 -0.218 1.132
O 2.011 -1.159 2.087
C 0.284 0.268 0.985
O 0.086 1.634 0.541
C -0.263 0.592 -0.346
C -1.711 0.418 -0.607
C -2.174 -0.467 -1.674
O -2.191 0.951 -1.843
H 3.590 -0.003 0.411
H 2.917 -1.466 2.141
H -0.439 -0.041 1.734
H 0.381 0.501 -1.215
H -2.357 0.605 0.244
H -3.147 -0.932 -1.593
H -1.444 -0.988 -2.281

## OB(O)[C@H]1O[C@H]1Cc1ccccc1

1: H14-O1-B2-O3 -178°; O1-B2-O3-H15 2°; O1-B2-C4-O5 1°; O5-C6-C7-C8 169°; C6-C7-C8-C9 -71°; hydrogen bond O1-H···O5 2.25 Å, 0.00
2: H14-O1-B2-O3 -177°; O1-B2-O3-H15 1°; O1-B2-C4-O5 0°; O5-C6-C7-C8 -78°; C6-C7-C8-C9 79°; hydrogen bond O1-H···O5 2.26 Å, 0.56

## OB(O)[C@H]1O[C@@H]1Cc1ccccc1

1: H14-O1-B2-O3 -176°; O1-B2-O3-H15 0°; O1-B2-C4-O5 -7°; O5-C6-C7-C8 79°; C6-C7-C8-C9 98°; hydrogen bond O1-H···O5 2.23 Å, 0.00
2: H14-O1-B2-O3 -179°; O1-B2-O3-H15 -176°; O1-B2-C4-O5 176°; O5-C6-C7-C8 80°; C6-C7-C8-C9 -79°; hydrogen bond O3-H···O5 2.24 Å, 2.48
3: H14-O1-B2-O3 -1°; O1-B2-O3-H15 179°; O1-B2-C4-O5 -36°; O5-C6-C7-C8 -162°; C6-C7-C8-C9 -85°, 4.26
4: H14-O1-B2-O3 -1°; O1-B2-O3-H15 -1°; O1-B2-C4-O5 -30°; O5-C6-C7-C8 -164°; C6-C7-C8-C9 89°, 6.24
5: H14-O1-B2-O3 -1°; O1-B2-O3-H15 -1°; O1-B2-C4-O5 -31°; O5-C6-C7-C8 -162°; C6-C7-C8-C9 -83°, 6.27

## OB(O)[C@H]1O[C@@H]1O

1: H8-O1-B2-O3 1°; O1-B2-O3-H9 -176°; O1-B2-C4-O5 176°; O5-C6-O7-H12 87°; hydrogen bond O3-H···O5 2.24 Å, 0.00
2: H8-O1-B2-O3 -179°; O1-B2-O3-H9 -176°; O1-B2-C4-O5 176°; O5-C6-O7-H12 86°; hydrogen bond O3-H···O5 2.25 Å, 2.09
3: H8-O1-B2-O3 179°; O1-B2-O3-H9 -1°; O1-B2-C4-O5 150°; O5-C6-O7-H12 85°, 3.52

12
OB(O)[C@H]1O[C@@H]1O conformer 1, 0.00 kcal/mol
O 1.424 1.986 -0.353
B 0.719 0.887 -0.715
O 1.058 0.165 -1.814
C -0.500 0.420 0.155
O -1.219 -0.728 -0.427
C -0.510 -0.901 0.777
O -1.251 -1.050 1.924
H 2.146 2.170 -0.958
H 0.413 -0.538 -1.950
H -1.167 1.131 0.627
H 0.347 -1.564 0.698
H -1.461 -1.979 2.037

12
OB(O)[C@H]1O[C@@H]1O conformer 2, 2.09 kcal/mol
O 2.479 -0.560 -0.246
B 1.300 -0.454 0.419
O 1.343 -0.278 1.759
C -0.106 -0.497 -0.291
O -1.241 -0.458 0.643
C -1.019 0.642 -0.205
O -1.900 0.819 -1.245
H 2.378 -0.669 -1.191
H 0.449 -0.281 2.114
H -0.303 -1.143 -1.140
H -0.731 1.551 0.312
H -2.650 1.328 -0.930

12
OB(O)[C@H]1O[C@@H]1O conformer 3, 3.52 kcal/mol
O 2.402 0.350 0.498
B 1.278 -0.228 -0.015
O 1.303 -1.545 -0.332
C -0.063 0.559 -0.213
O -0.926 0.131 -1.317
C -1.357 -0.093 -0.007
O -2.386 0.692 0.465
H 2.307 1.283 0.686
H 2.161 -1.939 -0.163
H -0.095 1.636 -0.074
H -1.405 -1.140 0.274
H -3.217 0.293 0.197